# Proton affinities (computed, gas phase, 298.15 K, ±2 kJ/mol)

## CN(C)C1CN(Br)CCO1

ion formed	atom	proton affinity (kJ/mol)
C[NH+](C)C1CN(Br)CCO1	N	950
CN(C)C1C[NH+](Br)CCO1	N	907

## CN(C)C1CN(C#N)CCO1

ion formed	atom	proton affinity (kJ/mol)
C[NH+](C)C1CN(C#N)CCO1	N	921
CN(C)C1CN(C#[NH+])CCO1	N	865
CN(C)C1C[NH+](C#N)CCO1	N	826

## CN(C)C1CN(C(=O)O)CCO1

ion formed	atom	proton affinity (kJ/mol)
C[NH+](C)C1CN(C(=O)O)CCO1	N	945

## CN(C)C1CN(C(F)(F)F)CCO1

ion formed	atom	proton affinity (kJ/mol)
C[NH+](C)C1CN(C(F)(F)F)CCO1	N	933
CN(C)C1C[NH+](C(F)(F)F)CCO1	N	873

## CN(C)C1CN(CN)CCO1

ion formed	atom	proton affinity (kJ/mol)
CN(C)C1C[NH+](CN)CCO1	N	980
C[NH+](C)C1CN(CN)CCO1	N	971
CN(C)C1CN(C[NH3+])CCO1	N	920

## CN(C)C1CN(Cl)CCO1

ion formed	atom	proton affinity (kJ/mol)
C[NH+](C)C1CN(Cl)CCO1	N	934
CN(C)C1C[NH+](Cl)CCO1	N	880

## CN(C)C1CN(F)CCO1

ion formed	atom	proton affinity (kJ/mol)
C[NH+](C)C1CN(F)CCO1	N	938
CN(C)C1C[NH+](F)CCO1	N	867

## CN(C)C1CN(N(C)C)CCO1

ion formed	atom	proton affinity (kJ/mol)
CN(C)C1C[NH+](N(C)C)CCO1	N	964
CN(C)N1CCOC([NH+](C)C)C1	N	961
CN(C)C1CN([NH+](C)C)CCO1	N	947